**Electron affinities of radicals, computed (gas phase, 298.15 K, machine-learned potential, ±0.5 kcal/mol)**

radical         anion            electron affinity (kcal/mol)
CC(C)CC(C)C[S]  CC(C)CC(C)C[S-]  48.6